**Isomers, computed (gas phase, 298.15 K)**

C13H16F2N8O (±4 kJ/mol):

isomer	ΔH relative to the lowest isomer listed (kJ/mol)
Cc1nc(C(F)(F)C#N)c(NN[C@@H](CO)N(C)C)c2cnnnc12	313
CNc1cc(/C(CCC(F)F)=N/c2ncc(O)nn2)nc(CN)n1	0

C17H13NO3S (±1.3 kJ/mol):

isomer	ΔH relative to the lowest isomer listed (kJ/mol)
C#Cc1ccc(C(=O)O)c(/C=N\OCSc2ccccc2)c1	10
C#Cc1ccc(C(=O)O)c(/C=N/OCSc2ccccc2)c1	0

C12H16N5P (±3 kJ/mol):

isomer	ΔH relative to the lowest isomer listed (kJ/mol)
CP(C)/C(=N\CCc1ccccc1)c1nnn[nH]1	27
CP(C)c1cc[nH]c1N[C@@H]1Cc2ncnnc2C1	0

C12H13NO3 (±1.1 kJ/mol):

isomer	ΔH relative to the lowest isomer listed (kJ/mol)
CC(=O)OC/C=C/c1cccc(C(N)=O)c1	5
CC(=O)OC/C=C\c1cccc(C(N)=O)c1	0

C8H13N5O2S (±1.1 kJ/mol):

isomer	ΔH relative to the lowest isomer listed (kJ/mol)
CN(C)c1nnc(S)c(OC/C=N\O)c1N	1
CN(C)c1nnc(S)c(OC/C=N/O)c1N	0

C11H17N3O4 (±3 kJ/mol):

isomer	ΔH relative to the lowest isomer listed (kJ/mol)
CC(=O)N[C@@H]1C[C@H](Oc2coc(CO)c2)[C@H]1NN	24
CNc1cc(OC/C=N\O)c(CO)c(CN)c1O	0

C11H17N5O3 (±1.2 kJ/mol):

isomer	ΔH relative to the lowest isomer listed (kJ/mol)
CCO/N=C/[C@@]1(N)[C@@H](C#C[C@H]2C[C@@H]2NN)N1C(=O)O	7
CCO/N=C/[C@@]1(N)[C@H](C#C[C@H]2C[C@@H]2NN)N1C(=O)O	6
CCO/N=C/[C@@]1(N)[C@@H](C#C[C@@H]2C[C@H]2NN)N1C(=O)O	0
CCO/N=C/[C@@]1(N)[C@H](C#C[C@H]2C[C@H]2NN)N1C(=O)O	0

C9H8ClNS (±2 kJ/mol):

isomer	ΔH relative to the lowest isomer listed (kJ/mol)
S/C=C\C=N\c1ccc(Cl)cc1	99
N#Cc1ccc([C@@H](Cl)CS)cc1	26
CSc1cc2cccc(Cl)c2[nH]1	0